Conformers of CC(=O)c1ccc2c(-c3ccccc3)c[nH]c2c1, calculated (isolated molecules, atoms numbered as in the SMILES, hydrogens last, ±0.1 kcal/mol)

conformer  shape                                ΔE (kcal/mol)
1          C1-C2-C4-C5 2°; C7-C8-C9-C10 39°     0.00
2          C1-C2-C4-C5 180°; C7-C8-C9-C10 142°  0.60